Reaction enthalpies from bond strengths (computed, gas phase, 298.15 K, bond dissociation enthalpies in kJ/mol, from a machine-learned potential, ±1.9 kJ/mol):

CSC1COC1=O + hydrogen fluoride, F → fluoromethane, CF + O=C1OCC1S
Broken: C-S in CSC1COC1=O 315, F-H in hydrogen fluoride, F 570
Formed: C-F in fluoromethane, CF 461, S-H in O=C1OCC1S 365
ΔH = 885 - 826 = 59 kJ/mol